Calculated electron affinities of radicals (isolated molecules, 298.15 K, machine-learned potential, ±2 kJ/mol):

radical: anion, electron affinity (kJ/mol)
CC(=O)CSCC[NH]: CC(=O)CSCC[NH-], 140
CC(=O)[CH]SCC(C)C: CC(=O)[CH-]SCC(C)C, 178
CC(=O)[CH]SCC(C)(C)C: CC(=O)[CH-]SCC(C)(C)C, 183
CC(=O)[CH]SCCN: CC(=O)[CH-]SCCN, 186
CC(=O)CSC[CH]C#N: CC(=O)CSC[CH-]C#N, 191
CC(=O)CS[CH]C(N)=O: CC(=O)CS[CH-]C(N)=O, 202
[CH2]C(=O)CSCC(C)C: [CH2-]C(=O)CSCC(C)C, 204
[CH2]C(=O)CSCC(C)(C)C: [CH2-]C(=O)CSCC(C)(C)C, 206
CC(=O)[CH]SCC(C)=O: CC(=O)[CH-]SCC(C)=O, 208
[CH2]C(=O)CSCCN: [CH2-]C(=O)CSCCN, 214
CC(=O)[CH]SCO: CC(=O)[CH-]SCO, 215
CC(=O)CS[CH]C(=O)O: CC(=O)CS[CH-]C(=O)O, 215
CC(=O)[CH]SCCC#N: CC(=O)[CH-]SCCC#N, 220
[CH2]C(=O)CSCC(C)=O: [CH2-]C(=O)CSCC(C)=O, 226
[CH2]C(=O)CSCCC#N: [CH2-]C(=O)CSCCC#N, 241
CC(=O)[CH]SCC(N)=O: CC(=O)[CH-]SCC(N)=O, 243
[CH2]C(=O)CSCO: [CH2-]C(=O)CSCO, 249
[CH2]C(=O)CSCC(N)=O: [CH2-]C(=O)CSCC(N)=O, 260
CC(=O)[CH]SCC(=O)O: CC(=O)[CH-]SCC(=O)O, 274
CC(=O)CSCC([NH])=O: CC(=O)CSCC([NH-])=O, 331